Calculated conformers of CS(=O)(=O)COC(=O)c1cc[nH]n1 (isolated molecules, atoms numbered as in the SMILES, hydrogens last, from a machine-learned potential, ±0.4 kJ/mol)

{"conformer": "1", "shape": "C1-S2-C5-O6 65°; S2-C5-O6-C7 -97°; C5-O6-C7-O8 3°; O6-C7-C9-C10 -177°", "relative_energy_kj_per_mol": 0.0}
{"conformer": "2", "shape": "C1-S2-C5-O6 -72°; S2-C5-O6-C7 95°; C5-O6-C7-O8 -1°; O6-C7-C9-C10 1°", "relative_energy_kj_per_mol": 0.1}
{"conformer": "3", "shape": "C1-S2-C5-O6 -103°; S2-C5-O6-C7 78°; C5-O6-C7-O8 1°; O6-C7-C9-C10 177°", "relative_energy_kj_per_mol": 1.4}
{"conformer": "4", "shape": "C1-S2-C5-O6 52°; S2-C5-O6-C7 171°; C5-O6-C7-O8 -1°; O6-C7-C9-C10 177°", "relative_energy_kj_per_mol": 2.1}
{"conformer": "5", "shape": "C1-S2-C5-O6 -61°; S2-C5-O6-C7 -103°; C5-O6-C7-O8 -7°; O6-C7-C9-C10 0°", "relative_energy_kj_per_mol": 6.3}